## Calculated conformers of CC(=O)CCOC(=O)/C=C\C=O (gas phase, atoms numbered as in the SMILES, hydrogens last, from a machine-learned potential, ±0.1 kcal/mol)

conformer  shape                                                                                       ΔE (kcal/mol)
1          C1-C2-C4-C5 -176°; C2-C4-C5-O6 -175°; C4-C5-O6-C7 -79°; C5-O6-C7-O8 1°; O6-C7-C9-C10 -179°  0.00
2          C1-C2-C4-C5 165°; C2-C4-C5-O6 -69°; C4-C5-O6-C7 175°; C5-O6-C7-O8 3°; O6-C7-C9-C10 -177°    0.25
3          C1-C2-C4-C5 178°; C2-C4-C5-O6 179°; C4-C5-O6-C7 -178°; C5-O6-C7-O8 -1°; O6-C7-C9-C10 -174°  0.65
4          C1-C2-C4-C5 176°; C2-C4-C5-O6 174°; C4-C5-O6-C7 79°; C5-O6-C7-O8 -2°; O6-C7-C9-C10 -16°     1.41